Conformers of C[Si](C)(C)COC(=O)[C@@H]1C[C@H](N)S[C@@H]1NC(=O)c1cnc(F)o1, computed (gas phase, atoms numbered as in the SMILES, hydrogens last, from a machine-learned potential, ±0.1 kcal/mol):

| conformer | shape | ΔE (kcal/mol) |
| --- | --- | --- |
| 1 | C1-Si2-C5-O6 -59°; Si2-C5-O6-C7 178°; C5-O6-C7-O8 -2°; O6-C7-C9-C10 -81°; C10-C11-N12-H39 -75°; hydrogen bond N12-H···O8 2.25 Å; hydrogen bond N15-H···O8 2.17 Å | 0.00 |
| 2 | C1-Si2-C5-O6 179°; Si2-C5-O6-C7 -95°; C5-O6-C7-O8 6°; O6-C7-C9-C10 -146°; C10-C11-N12-H39 -65° | 0.06 |
| 3 | C1-Si2-C5-O6 44°; Si2-C5-O6-C7 162°; C5-O6-C7-O8 -2°; O6-C7-C9-C10 -167°; C10-C11-N12-H39 174° | 1.48 |
| 4 | C1-Si2-C5-O6 -180°; Si2-C5-O6-C7 -164°; C5-O6-C7-O8 -1°; O6-C7-C9-C10 -62°; C10-C11-N12-H39 51°; hydrogen bond N15-H···O8 2.08 Å | 2.43 |
| 5 | C1-Si2-C5-O6 -60°; Si2-C5-O6-C7 -157°; C5-O6-C7-O8 -2°; O6-C7-C9-C10 -62°; C10-C11-N12-H39 50°; hydrogen bond N15-H···O8 2.07 Å | 2.45 |